## Effects of one substituent (computed, gas phase, 298.15 K, from a machine-learned potential, ±0.02 eV)

### Bond dissociation enthalpy

substituent,molecule,product,bond dissociation enthalpy (eV)
hydroxymethyl,O=[N+]([O-])c1cccc(OCCO)c1,O=[N+]([O-])c1cccc(O[CH]CO)c1 + [H],4.260
nitro,O=[N+]([O-])COc1cccc([N+](=O)[O-])c1,O=[N+]([O-])[CH]Oc1cccc([N+](=O)[O-])c1 + [H],4.168
H,COc1cccc([N+](=O)[O-])c1,[CH2]Oc1cccc([N+](=O)[O-])c1 + [H],4.273
tert-butyl,CC(C)(C)COc1cccc([N+](=O)[O-])c1,CC(C)(C)[CH]Oc1cccc([N+](=O)[O-])c1 + [H],4.241
methyl,CCOc1cccc([N+](=O)[O-])c1,C[CH]Oc1cccc([N+](=O)[O-])c1 + [H],4.201
vinyl,C=CCOc1cccc([N+](=O)[O-])c1,C=C[CH]Oc1cccc([N+](=O)[O-])c1 + [H],3.586
methylsulfonyl,CS(=O)(=O)COc1cccc([N+](=O)[O-])c1,CS(=O)(=O)[CH]Oc1cccc([N+](=O)[O-])c1 + [H],4.231
fluoro,O=[N+]([O-])c1cccc(OCF)c1,O=[N+]([O-])c1cccc(O[CH]F)c1 + [H],4.354

substituent,molecule,product,bond dissociation enthalpy (eV)
benzyl,CN(C)CNCCc1ccccc1,CN(C)CN[CH]Cc1ccccc1 + [H],4.004
vinyl,C=CCNCN(C)C,C=C[CH]NCN(C)C + [H],3.341
acetyl,CC(=O)CNCN(C)C,CC(=O)[CH]NCN(C)C + [H],3.329
bromo,CN(C)CNCBr,CN(C)CN[CH]Br + [H],4.206
carboxy,CN(C)CNCC(=O)O,CN(C)CN[CH]C(=O)O + [H],3.486
trifluoromethyl,CN(C)CNCC(F)(F)F,CN(C)CN[CH]C(F)(F)F + [H],3.985
dimethylamino,CN(C)CNCN(C)C,CN(C)[CH]NCN(C)C + [H],3.979
mercapto,CN(C)CNCS,CN(C)CN[CH]S + [H],3.926

### Deprotonation enthalpy

substituent,molecule,product,deprotonation enthalpy (eV)
formyl,CC(=O)CNC(=O)NCC=O,CC(=O)CNC(=O)[N-]CC=O,15.031
trifluoromethyl,CC(=O)CNC(=O)NCC(F)(F)F,CC(=O)CNC(=O)[N-]CC(F)(F)F,14.909
hydroxy,CC(=O)CNC(=O)NCO,CC(=O)CNC(=O)[N-]CO,15.257
carboxy,CC(=O)CNC(=O)NCC(=O)O,CC(=O)CNC(=O)[N-]CC(=O)O,14.731
cyclopropyl,CC(=O)CNC(=O)NCC1CC1,CC(=O)CNC(=O)[N-]CC1CC1,15.343
methylthio,CSCNC(=O)NCC(C)=O,CSC[N-]C(=O)NCC(C)=O,15.085
tert-butyl,CC(=O)CNC(=O)NCC(C)(C)C,CC(=O)CNC(=O)[N-]CC(C)(C)C,15.293
methoxy,COCNC(=O)NCC(C)=O,COC[N-]C(=O)NCC(C)=O,15.219